# Calculated reaction enthalpies from bond strengths (gas phase, 298.15 K, bond dissociation enthalpies in kcal/mol, from a machine-learned potential, ±0.6 kcal/mol)

CCN1CCN(C(=O)O)CC1 + bromine, BrBr → bromoethane, CCBr + O=C(O)N1CCN(Br)CC1
Broken: C-N in CCN1CCN(C(=O)O)CC1 80.9, Br-Br in bromine, BrBr 46.0
Formed: C-Br in bromoethane, CCBr 70.9, N-Br in O=C(O)N1CCN(Br)CC1 48.4
ΔH = 126.9 - 119.3 = 7.6 kcal/mol